# Heats of reaction, computed (gas phase, 298.15 K, ±0.6 kcal/mol)

reaction	ΔH (kcal/mol)	Gibbs energy of reaction (kcal/mol)
CSC(=O)C(=O)C(C)=O + methanol (CO) ⇌ COC(C)(O)C(=O)C(=O)SC	-14.8	-0.6
CSC(=O)C(=O)CF + hydrogen cyanide (C#N) ⇌ CSC(=O)C(O)(C#N)CF	-13.7	-2.3